Reaction enthalpies from bond strengths (computed, isolated molecules, 298.15 K, bond dissociation enthalpies in kJ/mol, ±2 kJ/mol)

COCNC(=O)C(N)O + O -> NC(O)C(=O)O + COCN
Broken: C-N in COCNC(=O)C(N)O 434, O-H in O 496
Formed: C-O in NC(O)C(=O)O 467, N-H in COCN 428
ΔH = 930 - 895 = 35 kJ/mol